## Calculated reaction thermochemistry (isolated molecules, 298.15 K, from a machine-learned potential, ±3 kJ/mol)

| reaction | type | reaction enthalpy (kJ/mol) | ΔG (kJ/mol) |
| --- | --- | --- | --- |
| C1=CCC(c2ccccc2)CC1 + Br -> BrC1CCCC(c2ccccc2)C1 | addition of hydrogen bromide to the C=C bond | -76 | -30 |
| C1=CCC(c2ccccc2)CC1 + Br -> BrC1CCC(c2ccccc2)CC1 | addition of hydrogen bromide to the C=C bond | -77 | -29 |
| C1=CCC(c2ccccc2)CC1 + Cl -> ClC1CCCC(c2ccccc2)C1 | addition of hydrogen chloride to the C=C bond | -68 | -22 |
| C1=CCC(c2ccccc2)CC1 + Cl -> ClC1CCC(c2ccccc2)CC1 | addition of hydrogen chloride to the C=C bond | -69 | -22 |
| C1=CCC(c2ccccc2)CC1 + ClCl -> Clc1ccccc1C1CC=CCC1 + Cl | chlorination of the aromatic ring | -123 | -120 |
| C1=CCC(c2ccccc2)CC1 + ClCl -> ClC1C=CCC(c2ccccc2)C1 + Cl | chlorination of a saturated carbon | -131 | -128 |
| C1=CCC(c2ccccc2)CC1 + O -> OC1CCC(c2ccccc2)CC1 | addition of water to the C=C bond | -44 | 4 |
| C1=CCC(c2ccccc2)CC1 + ClCl -> ClC1CC=CCC1c1ccccc1 + Cl | chlorination of a saturated carbon | -131 | -128 |
| C1=CCC(c2ccncc2)CC1 + ClCl -> Clc1cnccc1C1CC=CCC1 + Cl | chlorination of the aromatic ring | -121 | -118 |
| C1=CCC(c2ccncc2)CC1 + Br -> BrC1CCC(c2ccncc2)CC1 | addition of hydrogen bromide to the C=C bond | -76 | -28 |
| C1=CCC(c2ccncc2)CC1 + O -> OC1CCC(c2ccncc2)CC1 | addition of water to the C=C bond | -44 | 4 |
| C1=CCC(c2ccncc2)CC1 + O[N+](=O)[O-] -> O=[N+]([O-])c1cnccc1C1CC=CCC1 + O | nitration of the aromatic ring with nitric acid | -110 | -103 |
| C1=CCC(c2ccncc2)CC1 + BrBr -> BrC1CCC(c2ccncc2)CC1Br | addition of bromine to the C=C bond | -122 | -72 |
| C1=CCC(c2ccncc2)CC1 + [H][H] -> c1cc(C2CCCCC2)ccn1 | hydrogenation of the C=C bond | -118 | -80 |
| C1=CCC(c2ccncc2)CC1 + ClCl -> ClC1CC=CCC1c1ccncc1 + Cl | chlorination of a saturated carbon | -129 | -127 |
| C1=CCC(c2ccncc2)CC1 + O -> OC1CCCC(c2ccncc2)C1 | addition of water to the C=C bond | -44 | 5 |